# Conformers of C[Si](C)(C)[C@@H]1CN[C@@H](/C=C\[C@@H]2CCc3onnc3[C@]2(F)C#N)S1, computed (gas phase, atoms numbered as in the SMILES, hydrogens last, ±0.1 kcal/mol)

conformer	shape	relative energy (kcal/mol)
1	C1-Si2-C5-C6 173°; N7-C8-C9-C10 -59°; C9-C10-C11-C12 -119°	0.00
2	C1-Si2-C5-C6 55°; N7-C8-C9-C10 -56°; C9-C10-C11-C12 -120°	0.03
3	C1-Si2-C5-C6 53°; N7-C8-C9-C10 -170°; C9-C10-C11-C12 -108°	0.12